## Computed deprotonation enthalpies (isolated molecules, 298.15 K, ±0.5 kcal/mol)

### N=C(N)CCF

ion formed	atom	deprotonation enthalpy (kcal/mol)
N=C([NH-])CCF	N	360.3

### CSCC(C)C[N+](=O)[O-]

ion formed	atom	deprotonation enthalpy (kcal/mol)
CSCC(C)[CH-][N+](=O)[O-]	C	350.0

### CC(=O)OCOB(O)O

ion formed	atom	deprotonation enthalpy (kcal/mol)
CC(=O)OCOB([O-])O	O	350.0
[CH2-]C(=O)OCOB(O)O	C	359.5

### CN1CCCC1S

ion formed	atom	deprotonation enthalpy (kcal/mol)
CN1CCCC1[S-]	S	350.4

### CC(=O)C1CCOC1=O

ion formed	atom	deprotonation enthalpy (kcal/mol)
CC(=O)[C-]1CCOC1=O	C	339.6
[CH2-]C(=O)C1CCOC1=O	C	357.1